# Calculated electron affinities of radicals (isolated molecules, 298.15 K, ±0.6 kcal/mol)

radical                       anion                         electron affinity (kcal/mol)
CC(C)C1=Cc2cccc(C(C)C)c2[N]1  CC(C)c1cc2cccc(C(C)C)c2[n-]1  57.4